Enthalpies of homolysis (computed, isolated molecules, 298.15 K, some bonds left out, ±0.4 kcal/mol):

NC1NC1CO:

bond,radicals formed,enthalpy of homolysis (kcal/mol)
C-N,[NH2] + OCC1[CH]N1,96.2
C-C,NC1[CH]N1 + [CH2]O,94.3
C-O,[CH2]C1NC1N + [OH],94.0
N-H,[NH]C1NC1CO + [H],95.4
C-H,N[C]1NC1CO + [H],100.5
N-H,NC1[N]C1CO + [H],97.6
C-H,NC1N[C]1CO + [H],104.5
C-H,NC1NC1[CH]O + [H],92.1
O-H,NC1NC1C[O] + [H],106.9

NC1NC1O:

bond,radicals formed,enthalpy of homolysis (kcal/mol)
C-N,[NH2] + OC1[CH]N1,94.8
C-O,NC1[CH]N1 + [OH],103.5
N-H,[NH]C1NC1O + [H],95.4
C-H,N[C]1NC1O + [H],99.5
N-H,NC1[N]C1O + [H],99.2
C-H,NC1N[C]1O + [H],102.7

NC1NC1S:

bond,radicals formed,enthalpy of homolysis (kcal/mol)
C-N,[NH2] + SC1[CH]N1,93.1
C-S,NC1[CH]N1 + [SH],78.2
N-H,[NH]C1NC1S + [H],95.5
C-H,N[C]1NC1S + [H],97.4
N-H,NC1[N]C1S + [H],95.3
C-H,NC1N[C]1S + [H],97.5
S-H,NC1NC1[S] + [H],81.3

NCC1NC1CF:

bond,radicals formed,enthalpy of homolysis (kcal/mol)
C-N,[NH2] + [CH2]C1NC1CF,83.6
C-C,[CH2]N + FCC1[CH]N1,89.6
C-C,NCC1[CH]N1 + [CH2]F,97.9
C-F,[CH2]C1NC1CN + [F],109.2
N-H,[NH]CC1NC1CF + [H],99.4
C-H,N[CH]C1NC1CF + [H],90.6
C-H,NC[C]1NC1CF + [H],104.3
N-H,NCC1[N]C1CF + [H],96.5
C-H,NCC1N[C]1CF + [H],103.7
C-H,NCC1NC1[CH]F + [H],97.7